Electron affinities of radicals (computed, isolated molecules, 298.15 K, ±2 kJ/mol)

{"radical": "O=S(=O)([N]c1cnnnc1B(O)O)C1CCCCC1", "anion": "O=S(=O)([N-]c1cnnnc1B(O)O)C1CCCCC1", "electron_affinity_kj_per_mol": 392}
{"radical": "O=S(=O)(Nc1cnnnc1B(O)O)[C]1CCCCC1", "anion": "O=S(=O)(Nc1cnnnc1B(O)O)[C-]1CCCCC1", "electron_affinity_kj_per_mol": 250}
{"radical": "[CH2]C(=O)OOCC(=C)C", "anion": "C=C(C)COOC([CH2-])=O", "electron_affinity_kj_per_mol": 200}
{"radical": "[CH2]C(=O)OC1CCC(N(C)C)C(Cl)C1", "anion": "[CH2-]C(=O)OC1CCC(N(C)C)C(Cl)C1", "electron_affinity_kj_per_mol": 191}
{"radical": "[C]#CC(C)=NO", "anion": "[C-]#CC(C)=NO", "electron_affinity_kj_per_mol": 325}
{"radical": "C#CC(C)=N[O]", "anion": "C#CC(C)=N[O-]", "electron_affinity_kj_per_mol": 190}